Deprotonation enthalpies, calculated (isolated molecules, 298.15 K, ±2 kJ/mol)

CSCNC(=O)OCN

ion formed	atom	deprotonation enthalpy (kJ/mol)
CSC[N-]C(=O)OCN	N	1476.6

CSCNC(=O)OCN(C)C

ion formed	atom	deprotonation enthalpy (kJ/mol)
CSC[N-]C(=O)OCN(C)C	N	1474.8